**Enthalpies of isomers of C5H9F3O2 (calculated, gas phase, 298.15 K, ±0.2 kcal/mol)**

isomer                        enthalpy above the lowest of these (kcal/mol)
CC[C@@H](O)[C@@H](O)C(F)(F)F  1.5
CC[C@@H](O)[C@H](O)C(F)(F)F   0.0